## Computed enthalpies of isomers (isolated molecules, 298.15 K, machine-learned potential, ±0.01 eV)

### C12H13NO3

isomer: relative enthalpy (eV)
- COc1ccc(CC(=O)/N=C/C(C)=O)cc1: 0.000
- COc1ccc(CC(=O)/N=C\C(C)=O)cc1: 0.120

### C8H14O2S2

- C=C[C@H](S)C[C@@H](C=C)S(C)(=O)=O: 0.000
- C=C[C@H](S)C[C@H](C=C)S(C)(=O)=O: 0.064

### C13H17N

- C[C@H](c1ccccn1)[C@H]1CC[C@H]2C[C@H]21: 0.000
- C[C@H](c1ccccn1)[C@H]1CC[C@@H]2C[C@@H]21: 0.047